Vibrations (computed, isolated molecules, harmonic)

**NN[C@@]1(S)CS[C@@H]1F, C3H7FN2S2**

Frequencies (harmonic, cm-1): 69, 153, 158, 194, 230, 288, 309, 340, 383, 392, 510, 562, 662, 734, 792, 832, 867, 880, 936, 994, 1070, 1076, 1128, 1163, 1181, 1230, 1290, 1329, 1366, 1474, 1494, 1669, 2717, 3085, 3158, 3160, 3461, 3474, 3601
Zero-point energy: 290 kJ/mol
Entropy at 298.15 K (vibrations below 60 cm^-1 counted as 60): 389.0 J/(mol K)
Rotational constants (GHz): 1.897, 1.212, 1.065

**C#C[C@@H]1C(=O)NC(=O)[C@@H]1[Si](C)(C)C, C9H13NO2Si**

Frequencies (harmonic, cm-1): 29, 51, 112, 118, 128, 138, 141, 156, 162, 172, 197, 214, 225, 253, 294, 371, 420, 454, 541, 554, 629, 642, 655, 659, 664, 671, 688, 701, 707, 728, 739, 782, 796, 856, 870, 876, 884, 925, 1013, 1101, 1125, 1187, 1205, 1289, 1290, 1294, 1301, 1322, 1356, 1375, 1454, 1458, 1461, 1468, 1471, 1480, 1794, 1841, 2184, 3028, 3029, 3031, 3032, 3081, 3105, 3106, 3109, 3122, 3134, 3147, 3460, 3624
Zero-point energy: 530 kJ/mol
Entropy at 298.15 K (vibrations below 60 cm^-1 counted as 60): 514.7 J/(mol K)
Rotational constants (GHz): 0.894, 0.708, 0.478